**Computed enthalpies of isomers (isolated molecules, 298.15 K)**

C6H9BO3 (±0.8 kJ/mol):

isomer,ΔH relative to the lowest isomer listed (kJ/mol)
O=C/C(=C/B(O)O)C1CC1,0.0
O=C/C(=C\B(O)O)C1CC1,4.5

C12H18FNO3Si (±1.2 kJ/mol):

isomer,ΔH relative to the lowest isomer listed (kJ/mol)
CCO/C(=N/O)c1cc(O)c([Si](C)(C)C)c(F)c1,0.0
CCO/C(=N\O)c1cc(O)c([Si](C)(C)C)c(F)c1,3.9

C10H10N4O2 (±1.1 kJ/mol):

isomer,ΔH relative to the lowest isomer listed (kJ/mol)
c1cc(N[C@@H]2C[C@H]2Oc2ncco2)ncn1,0.0
c1cc(N[C@@H]2C[C@@H]2Oc2ncco2)ncn1,3.8

C12H15N5O (±1.2 kJ/mol):

isomer,ΔH relative to the lowest isomer listed (kJ/mol)
NN[C@@H]1CCC[C@H]1Oc1cnnc2cnccc12,0.0
NN[C@@H]1CCC[C@@H]1Oc1cnnc2cnccc12,8.7

C14H11N3O (±1.2 kJ/mol):

isomer,ΔH relative to the lowest isomer listed (kJ/mol)
N#Cc1ccc(C/C(=N\O)c2ccncc2)cc1,0.0
N#Cc1ccc(C/C(=N/O)c2ccncc2)cc1,8.8

C5H3ClFN7O3S (±1.2 kJ/mol):

isomer,ΔH relative to the lowest isomer listed (kJ/mol)
O=C([C@@H](F)Oc1nnns1)n1nnnc1[C@H](O)Cl,0.0
O=C([C@@H](F)Oc1nnns1)n1nnnc1[C@@H](O)Cl,0.2

C5H11NO3 (±1.7 kJ/mol):

isomer,ΔH relative to the lowest isomer listed (kJ/mol)
C[N+](C)([O-])CCC(=O)O,0.0
CC(=O)NC[C@@H](C)OO,28.8
C[C@@H](CCN)C(=O)OO,47.3
COCC/C(CO)=N/O,58.2
CC(C)(CCO)[N+](=O)[O-],83.9
C[C@@H](CCCO)[N+](=O)[O-],90.3
C[C@@H](CCCO)ON=O,99.7
C[C@@H](CO)CC[N+](=O)[O-],100.1
COCC(C)(C)[N+](=O)[O-],124.7
CO[C@@H](C)CC[N+](=O)[O-],130.6
COCC[C@@H](C)[N+](=O)[O-],130.6
CCC[C@@H](C)O[N+](=O)[O-],193.3

C9H17NO2S (±1 kJ/mol):

isomer,ΔH relative to the lowest isomer listed (kJ/mol)
NC[C@@H]1SCC[C@H]2[C@H]1CCO[C@@H]2O,0.0
NC[C@@H]1SCC[C@@H]2[C@H]1CCO[C@H]2O,2.5
NC[C@@H]1SCC[C@@H]2[C@@H]1CCO[C@@H]2O,4.1
NC[C@@H]1SCC[C@H]2[C@@H]1CCO[C@H]2O,7.8